Calculated conformers (gas phase, atoms numbered as in the SMILES, hydrogens last, machine-learned potential, ±0.4 kJ/mol)

CC(=O)c1ccc2nc(S)[nH]c2c1

conformer: shape, energy above the lowest (kJ/mol)
- 1: C1-C2-C4-C5 0°; N8-C9-S10-H19 2°, 0.00
- 2: C1-C2-C4-C5 179°; N8-C9-S10-H19 1°, 3.38
- 3: C1-C2-C4-C5 1°; N8-C9-S10-H19 179°, 6.13
- 4: C1-C2-C4-C5 -179°; N8-C9-S10-H19 -177°, 9.93

CC(=O)c1ccc2nc([N+](=O)[O-])[nH]c2c1

- 1: C1-C2-C4-C5 -1°; N8-C9-N10-O11 -180°, 0.00
- 2: C1-C2-C4-C5 180°; N8-C9-N10-O11 0°, 2.27

CC(=O)c1ccc2nc[nH]c2c1

- 1: C1-C2-C4-C5 0°, 0.00
- 2: C1-C2-C4-C5 -179°, 3.23

CC(=O)c1nc2ccc(C(N)=O)cc2[nH]1

- 1: C1-C2-C4-N5 0°; C8-C9-C10-N11 19°; C9-C10-N11-H21 22°, 0.00
- 2: C1-C2-C4-N5 0°; C8-C9-C10-N11 159°; C9-C10-N11-H21 -25°, 2.82
- 3: C1-C2-C4-N5 180°; C8-C9-C10-N11 -18°; C9-C10-N11-H21 -21°, 33.36

CC(=O)c1nc2ccc(C3CC3)cc2[nH]1

- 1: C1-C2-C4-N5 0°; C8-C9-C10-C11 35°, 0.00
- 2: C1-C2-C4-N5 0°; C8-C9-C10-C11 -145°, 0.99
- 3: C1-C2-C4-N5 1°; C8-C9-C10-C11 -74°, 3.31

CC(=O)c1nc2ccc(CN)cc2[nH]1

- 1: C1-C2-C4-N5 1°; C8-C9-C10-N11 -154°; C9-C10-N11-H22 69°, 0.00
- 2: C1-C2-C4-N5 -1°; C8-C9-C10-N11 -49°; C9-C10-N11-H22 178°, 1.43
- 3: C1-C2-C4-N5 -1°; C8-C9-C10-N11 79°; C9-C10-N11-H22 -60°, 1.51